Conformers, computed (gas phase, atoms numbered as in the SMILES, hydrogens last, ±0.004 eV)

**CN[C@H](C)Oc1cc(OC(=O)c2nnn[nH]2)[nH]n1**

conformer	shape	energy above the lowest (eV)
1	C1-N2-C3-C4 -179°; N2-C3-O5-C6 -155°; C3-O5-C6-C7 177°; C7-C8-O9-C10 -3°; C8-O9-C10-O11 0°	0.000
2	C1-N2-C3-C4 -179°; N2-C3-O5-C6 -156°; C3-O5-C6-C7 179°; C7-C8-O9-C10 -179°; C8-O9-C10-O11 0°; hydrogen bond N17-H···O11 2.11 Å	0.052
3	C1-N2-C3-C4 62°; N2-C3-O5-C6 -68°; C3-O5-C6-C7 179°; C7-C8-O9-C10 -93°; C8-O9-C10-O11 -3°	0.055
4	C1-N2-C3-C4 61°; N2-C3-O5-C6 -156°; C3-O5-C6-C7 -179°; C7-C8-O9-C10 -180°; C8-O9-C10-O11 0°; hydrogen bond N17-H···O11 2.12 Å	0.057
5	C1-N2-C3-C4 62°; N2-C3-O5-C6 -68°; C3-O5-C6-C7 -180°; C7-C8-O9-C10 -6°; C8-O9-C10-O11 0°	0.107

**COC(=O)[C@](O)(C#N)CCC(=O)O**

conformer	shape	energy above the lowest (eV)
1	C1-O2-C3-O4 -6°; O2-C3-C5-O6 167°; C3-C5-O6-H17 2°; C3-C5-C9-C10 -69°; C5-C9-C10-C11 80°; hydrogen bond O6-H···O4 2.01 Å	0.000
2	C1-O2-C3-O4 -5°; O2-C3-C5-O6 165°; C3-C5-O6-H17 10°; C3-C5-C9-C10 64°; C5-C9-C10-C11 -86°; hydrogen bond O6-H···O4 2.02 Å	0.023
3	C1-O2-C3-O4 2°; O2-C3-C5-O6 -176°; C3-C5-O6-H17 -11°; C3-C5-C9-C10 -176°; C5-C9-C10-C11 177°; hydrogen bond O6-H···O4 2.02 Å	0.024
4	C1-O2-C3-O4 2°; O2-C3-C5-O6 -174°; C3-C5-O6-H17 -16°; C3-C5-C9-C10 -58°; C5-C9-C10-C11 -178°; hydrogen bond O6-H···O4 2.05 Å	0.049
5	C1-O2-C3-O4 1°; O2-C3-C5-O6 178°; C3-C5-O6-H17 3°; C3-C5-C9-C10 -168°; C5-C9-C10-C11 82°; hydrogen bond O6-H···O4 2.02 Å	0.071

**Cc1ccc(CC(=C=O)S(C)(=O)=O)cc1**

conformer	shape	energy above the lowest (eV)
1	C4-C5-C6-C7 -71°; C5-C6-C7-C8 119°; C6-C7-S10-C11 83°	0.000
2	C4-C5-C6-C7 -107°; C5-C6-C7-C8 -119°; C6-C7-S10-C11 -83°	0.003
3	C4-C5-C6-C7 73°; C5-C6-C7-C8 -121°; C6-C7-S10-C11 -83°	0.003

**C=C[C@H](CC)OC(=O)CC(C)(C)C**

conformer	shape	energy above the lowest (eV)
1	C1-C2-C3-C4 -129°; C2-C3-C4-C5 178°; C2-C3-O6-C7 -86°; C3-O6-C7-O8 -4°; O6-C7-C9-C10 -103°	0.000
2	C1-C2-C3-C4 -117°; C2-C3-C4-C5 66°; C2-C3-O6-C7 -155°; C3-O6-C7-O8 1°; O6-C7-C9-C10 101°	0.017
3	C1-C2-C3-C4 -110°; C2-C3-C4-C5 -55°; C2-C3-O6-C7 -152°; C3-O6-C7-O8 0°; O6-C7-C9-C10 105°	0.039
4	C1-C2-C3-C4 -2°; C2-C3-C4-C5 178°; C2-C3-O6-C7 -81°; C3-O6-C7-O8 -1°; O6-C7-C9-C10 -100°	0.039
5	C1-C2-C3-C4 -117°; C2-C3-C4-C5 67°; C2-C3-O6-C7 -154°; C3-O6-C7-O8 2°; O6-C7-C9-C10 -161°	0.043